**Calculated isomers (isolated molecules, 298.15 K)**

C9H14O2 (±0.9 kJ/mol)

isomer,enthalpy above the lowest of these (kJ/mol)
C=C[C@H](OC/C=C/O)C1CC1,14
C=C[C@H](OC/C=C\O)C1CC1,0

C11H19F (±0.9 kJ/mol)

isomer,enthalpy above the lowest of these (kJ/mol)
F[C@H]1CC[C@H]2CCCCCC[C@H]21,4
F[C@H]1CC[C@@H]2CCCCCC[C@H]21,3
F[C@H]1CC[C@H]2CCCCCC[C@@H]21,2
F[C@H]1CC[C@@H]2CCCCCC[C@@H]21,0

C7H14OS2 (±1.9 kJ/mol)

isomer,enthalpy above the lowest of these (kJ/mol)
C[S@](=O)CSCC1CCC1,187
COCSSCC1CCC1,153
CC(C)CSSC[C@H]1CO1,132
OCCCSSCC1CC1,127
OCCSSCC1CCC1,113
C=CCCSSCCCO,101
CS[C@H]1CC[C@H]([S@@](C)=O)C1,96
C[S@](=O)[C@@H]1CC[C@@H](S)CC1,72
CS[C@H]1CCC[C@H](SC)O1,61
CC(=O)CSSCC(C)C,11
CCCSSCCC(C)=O,10
CC(C)(C)CC(=O)SCS,0

C9H16O5S (±1 kJ/mol)

isomer,enthalpy above the lowest of these (kJ/mol)
O=C(O)CO[C@H]1CCCO[C@@H](S)[C@H]1CO,21
O=C(O)CO[C@H]1CCCO[C@H](S)[C@@H]1CO,16
O=C(O)CO[C@H]1CCCO[C@H](S)[C@H]1CO,14
O=C(O)CO[C@H]1CCCO[C@@H](S)[C@@H]1CO,0

C20H35NO (±1.3 kJ/mol)

isomer,enthalpy above the lowest of these (kJ/mol)
C1CC[C@H]2[C@H](C1)CC[C@H]2C[C@@H]1C[C@H]2CCCN[C@@H]2CCCO1,33
C1CC[C@H]2[C@H](C1)CC[C@@H]2C[C@H]1C[C@H]2CCCN[C@H]2CCCO1,20
C1CC[C@H]2[C@H](C1)CC[C@@H]2C[C@@H]1C[C@H]2CCCN[C@@H]2CCCO1,18
C1CC[C@H]2[C@H](C1)CC[C@H]2C[C@H]1C[C@H]2CCCN[C@H]2CCCO1,0

C10H19NO (±0.9 kJ/mol)

isomer,enthalpy above the lowest of these (kJ/mol)
C1CC[C@H]2CNCCC[C@H]2OC1,2
C1CC[C@H]2CNCCC[C@@H]2OC1,0

C11H12O3S (±3 kJ/mol)

isomer,enthalpy above the lowest of these (kJ/mol)
CS(=O)(=O)c1ccc(C=O)c(C2CC2)c1,45
C=C[C@H](O/C=C\CC(=O)O)c1cccs1,27
C=C(CO/C=C\c1cccs1)CC(=O)O,6
O[C@H](Cc1cccs1)[C@H](O)c1ccco1,0

C11H7NO2 (±3 kJ/mol)

isomer,enthalpy above the lowest of these (kJ/mol)
C#Cc1cccc(C(=O)OCC#N)c1,163
C#Cc1c[nH]c2cc(C(=O)O)ccc12,53
C#Cc1ccc2c(C(=O)O)c[nH]c2c1,51
C#Cc1cccc2cc(C(=O)O)[nH]c12,46
C#Cc1cc2cccc(C(=O)O)c2[nH]1,41
O=Cc1ccc2ccc(C=O)nc2c1,0